## Electron affinities of radicals (computed, isolated molecules, 298.15 K, from a machine-learned potential, ±1.9 kJ/mol)

radical: anion | electron affinity (kJ/mol)
O=C(O)[C]1COCO1: O=C(O)[C-]1COCO1 | 151.7
[O]C(=O)C1COCO1: O=C([O-])C1COCO1 | 367.1